Relaxed molecules: computed positions (Å); atoms in no particular order

25
C11H11NO2
H 0.133 1.502 -4.370
H 1.223 -0.565 -3.263
H -0.591 1.916 -2.831
H 2.152 4.004 -3.121
C -1.464 -1.543 2.708
O 2.483 1.877 -2.396
H -2.624 -2.040 0.982
C -0.833 -0.996 0.432
C 0.326 -0.392 0.930
C 0.415 0.018 -2.834
H -2.048 -1.547 -1.300
C -0.372 -0.525 -1.943
H -2.168 -1.992 3.398
C 0.276 1.441 -3.288
N -0.067 -0.861 4.572
C -1.133 -1.042 -1.007
H 0.905 -0.779 4.817
C -1.720 -1.567 1.344
H 1.030 0.055 0.241
O 1.342 3.541 -3.370
H -0.519 -1.578 5.113
C -0.306 -0.942 3.199
C 1.493 2.266 -2.954
H 1.485 0.113 2.655
C 0.585 -0.364 2.289

SMILES: Nc1ccc(C=C=CCC(=O)O)cc1

---

13
C3H6FN3
H 0.517 -0.210 1.712
N -0.007 0.666 -0.130
H 0.959 -1.169 0.274
C 0.211 -0.508 0.715
H -1.211 -2.195 0.635
C -1.184 -1.110 0.665
H 1.765 1.697 -0.026
N -1.757 -0.565 -0.592
H -1.820 -0.762 1.479
N -1.078 0.392 -0.987
H 0.702 2.068 -1.431
C 1.083 1.296 -0.771
F 1.820 0.401 -1.546

SMILES: FCN1CCN=N1

---

21
C7H12OS
H 0.147 3.153 -0.171
C -0.929 -1.031 1.785
H 0.886 0.232 1.438
C -0.047 2.608 -1.086
S 1.419 -1.979 0.578
H 0.402 2.984 -1.994
C -0.821 1.523 -1.091
H -2.545 0.901 0.001
C 0.349 -0.644 1.096
H -1.156 -1.204 -0.378
H -1.126 -2.089 1.884
H 1.286 -0.837 -1.501
O 0.529 -3.041 0.046
H -0.997 1.002 -2.026
H 2.659 -0.252 -0.508
C -1.460 0.932 0.128
H -1.255 -0.404 2.601
H 2.771 -1.825 -1.346
C -0.960 -0.468 0.393
H -1.255 1.565 0.995
C 2.104 -1.127 -0.846

SMILES: C=CC[C@@H]1C[C@H]1[S@](C)=O